**Calculated geometry (isolated molecules, Å, at the energy minimum)**

23
C7H13PS2
H -0.3681 -2.7972 0.8088
C -0.6624 -3.1574 -0.1772
S -2.2800 1.4822 -1.5533
C -1.0484 -2.0429 -1.0371
H 1.9200 0.5671 -0.4242
H -1.1160 0.0156 0.7156
C -1.3717 -1.1104 -1.7314
H 0.1776 -3.7031 -0.6036
C -1.7536 0.0370 -2.5401
H -2.6177 -0.1957 -3.1647
H 2.6170 2.3324 2.2980
C 1.9054 -0.0523 0.4716
H 1.4979 -1.0293 0.2142
C 1.6220 2.3802 1.8568
H -1.4910 -3.8510 -0.0496
H -0.9363 0.3482 -3.1875
H 1.6991 2.8255 0.8650
C -0.6927 0.9848 0.9742
H 1.0060 3.0203 2.4876
P 0.9142 0.6847 1.8286
H 2.9247 -0.1933 0.8304
H -1.3642 1.4848 1.6718
S -0.5817 1.9698 -0.5540

Structure: CC#CCSSCP(C)C